Calculated conformers (isolated molecules, atoms numbered as in the SMILES, hydrogens last, from a machine-learned potential, ±0.4 kJ/mol)

**CC(=O)N[C@H]1CC[C@@H](N(C)C)C1=O**

conformer: shape | ΔE (kJ/mol)
1: C1-C2-N4-C5 171°; C2-N4-C5-C6 81°; C7-C8-N9-C10 66° | 0.00
2: C1-C2-N4-C5 174°; C2-N4-C5-C6 77°; C7-C8-N9-C10 55° | 3.18
3: C1-C2-N4-C5 172°; C2-N4-C5-C6 78°; C7-C8-N9-C10 -50° | 3.46
4: C1-C2-N4-C5 170°; C2-N4-C5-C6 79°; C7-C8-N9-C10 -173° | 3.58
5: C1-C2-N4-C5 172°; C2-N4-C5-C6 75°; C7-C8-N9-C10 -54° | 4.02

**CC(=O)N[C@H]1CC[C@H](S(C)(=O)=O)C1=O**

1: C1-C2-N4-C5 -175°; C2-N4-C5-C6 -71°; C7-C8-S9-C10 176° | 0.00
2: C1-C2-N4-C5 -175°; C2-N4-C5-C6 -71°; C7-C8-S9-C10 177° | 0.88
3: C1-C2-N4-C5 172°; C2-N4-C5-C6 76°; C7-C8-S9-C10 176° | 1.31
4: C1-C2-N4-C5 173°; C2-N4-C5-C6 74°; C7-C8-S9-C10 176° | 2.05
5: C1-C2-N4-C5 173°; C2-N4-C5-C6 74°; C7-C8-S9-C10 59° | 15.41

**CC(=O)N[C@H]1CC[C@@H](S(C)(=O)=O)C1=O**

1: C1-C2-N4-C5 174°; C2-N4-C5-C6 82°; C7-C8-S9-C10 -176° | 0.00
2: C1-C2-N4-C5 172°; C2-N4-C5-C6 127°; C7-C8-S9-C10 -172° | 1.42
3: C1-C2-N4-C5 -180°; C2-N4-C5-C6 84°; C7-C8-S9-C10 -176°; hydrogen bond N4-H···O11 2.09 Å | 3.00
4: C1-C2-N4-C5 180°; C2-N4-C5-C6 84°; C7-C8-S9-C10 -175°; hydrogen bond N4-H···O12 2.10 Å | 3.08
5: C1-C2-N4-C5 -175°; C2-N4-C5-C6 -74°; C7-C8-S9-C10 150° | 7.33

**CC(=O)N[C@H]1CC[C@@H](c2ccc(F)cc2)C1=O**

1: C1-C2-N4-C5 175°; C2-N4-C5-C6 75°; C7-C8-C9-C10 17° | 0.00
2: C1-C2-N4-C5 170°; C2-N4-C5-C6 79°; C7-C8-C9-C10 -167° | 0.19
3: C1-C2-N4-C5 173°; C2-N4-C5-C6 77°; C7-C8-C9-C10 -99° | 2.47
4: C1-C2-N4-C5 175°; C2-N4-C5-C6 75°; C7-C8-C9-C10 -93° | 2.82